## Dissociation curves (calculated, isolated molecules, molecules kept rigid in the shapes that they have in contact, zero with the same shapes far apart, ±0.4 kJ/mol)

### OC[SiH3] and N (ammonia), H···N

distance (Å)  interaction energy (kJ/mol)
1.53          -10.9
1.73          -27.7
1.93          -31.4
2.13          -29.4
2.33          -25.6
2.63          -19.5
2.93          -14.5
3.43          -8.9
3.93          -5.6
4.93          -2.6
5.93          -1.3
7.93          -0.5

### FCC(Cl)Cl and CC#N (acetonitrile), Cl···C

distance (Å)  interaction energy (kJ/mol)
3.24          -14.8
3.44          -21.6
3.64          -23.2
3.84          -22.3
4.04          -20.1
4.34          -16.5
4.64          -13.1
5.14          -8.9
5.64          -6.1
6.64          -3.1
7.64          -1.7
9.64          -0.7

### CC(=O)C=S and C=O (formaldehyde), C···O

distance (Å)  interaction energy (kJ/mol)
2.42          -8.8
2.62          -19.1
2.82          -21.4
3.02          -20.1
3.22          -17.6
3.52          -13.5
3.82          -10.1
4.32          -6.2
4.82          -4.0
5.82          -1.7
6.82          -0.9
8.82          -0.4

### CC(C#N)C#N and F (hydrogen fluoride), N···H

distance (Å)  interaction energy (kJ/mol)
1.45          -7.9
1.65          -27.5
1.85          -31.6
2.05          -29.4
2.25          -25.4
2.55          -19.3
2.85          -14.4
3.35          -9.1
3.85          -6.0
4.85          -3.0
5.85          -1.7
7.85          -0.8

### C[C@@H](C#N)CN and Nc1ccccc1 (aniline), N···N

distance (Å)  interaction energy (kJ/mol)
2.77          -17.8
2.97          -30.1
3.17          -32.9
3.37          -31.3
3.57          -28.0
3.87          -22.4
4.17          -17.4
4.67          -11.4
5.17          -7.6
6.17          -3.6
7.17          -2.0
9.17          -0.8

### CC(=O)C(F)F and F (hydrogen fluoride), O···H

distance (Å)  interaction energy (kJ/mol)
1.33          -3.9
1.53          -30.6
1.73          -36.0
1.93          -33.3
2.13          -28.1
2.43          -20.4
2.73          -14.3
3.23          -7.9
3.73          -4.6
4.73          -1.8
5.73          -0.7
7.73          -0.2